**Calculated geometry (isolated molecules, Å, at the energy minimum)**

20
C6H11NO2
H -1.854 -1.455 -2.193
C -1.382 -1.749 -1.253
H -1.542 -2.816 -1.106
C -2.025 -0.987 -0.104
H 0.210 1.388 1.799
C -1.022 1.152 0.062
H 2.768 0.222 1.657
H 3.585 0.993 0.270
H -1.043 2.201 -0.226
C 2.723 1.031 0.928
H -3.075 -1.272 -0.038
H -1.536 -1.276 0.830
H 2.725 1.969 1.484
N -1.976 0.438 -0.376
H 0.207 -0.665 -1.600
C 0.165 0.765 0.903
H 0.132 -0.275 1.228
O 0.018 -1.560 -1.299
C 1.458 0.932 0.123
O 1.461 0.966 -1.089

Structure: CC(=O)C/C=N\CCO

16
C5H8ClNO
C -1.857 -1.703 1.570
H -2.652 -2.357 1.224
H 0.858 2.906 -2.100
H 1.588 1.328 -2.524
C 0.138 -0.336 0.717
H -2.282 -0.878 2.141
H 0.871 -1.019 1.160
O -1.441 -1.357 -0.751
H -1.186 -2.245 2.236
Cl 3.092 2.758 -1.435
C 0.719 0.316 -0.492
N 0.920 1.570 -0.519
C -1.097 -1.156 0.392
C 1.471 2.084 -1.746
H 0.949 -0.329 -1.344
H -0.092 0.416 1.470

Structure: CC(=O)C/C=N/CCl

17
C5H9NO2
C 1.213 1.272 -0.675
C 2.591 1.345 -1.275
C 0.517 -0.074 -0.769
H -1.980 -0.747 2.637
C -0.750 -0.127 0.018
O -2.840 -2.249 1.505
H -2.901 -0.270 1.188
H 2.583 0.961 -2.294
H 0.305 -0.252 -1.829
N -0.941 -1.034 0.882
H -2.193 -2.916 1.748
C -2.201 -1.002 1.597
H -1.492 0.649 -0.184
H 2.947 2.370 -1.261
H 1.189 -0.867 -0.443
H 3.267 0.714 -0.698
O 0.684 2.225 -0.147

Structure: CC(=O)C/C=N/CO

18
C5H8N2O3
O -0.541 0.824 1.618
H 1.816 -0.943 2.670
N 0.005 0.002 2.334
H -2.441 -0.220 -1.551
H -2.360 1.489 -2.060
C 1.520 0.104 -0.359
C -0.467 0.558 -1.754
N 1.944 0.036 0.840
H -0.344 -1.014 -0.261
H 0.635 -1.244 -1.724
H -2.014 1.011 -0.373
H 0.799 -1.676 1.412
C 0.300 -0.516 -0.979
C 1.211 -0.741 1.795
O -0.359 -0.320 3.451
O 0.106 1.216 -2.590
H 2.109 0.706 -1.045
C -1.919 0.729 -1.422

Structure: CC(=O)C/C=N\C[N+](=O)[O-]

17
C6H8N2O
H -1.219 0.925 1.663
H 1.576 -0.485 -0.163
C -1.289 -0.597 0.159
C 0.797 1.443 -0.793
C -0.563 0.527 0.890
H -3.087 -0.848 1.260
H 1.298 -0.314 -1.884
N -0.159 1.607 0.022
C 1.654 0.210 -0.996
C -2.205 -1.436 1.005
H -1.719 -1.711 1.941
H -2.506 -2.324 0.460
H 1.041 2.284 -1.437
N 4.159 0.891 -1.335
O -1.114 -0.801 -1.019
C 3.057 0.576 -1.187
H 0.281 0.055 1.412

Structure: CC(=O)C/N=C\CC#N